Isomers of C10H18N2O5, calculated (gas phase, 298.15 K, ±1.1 kJ/mol):

| isomer | enthalpy above the lowest of these (kJ/mol) |
| --- | --- |
| COC(=O)[C@H]1[C@@H](N(C)C)C[C@]1(CCO)[N+](=O)[O-] | 11.6 |
| COC(=O)[C@H]1[C@@H](N(C)C)C[C@@]1(CCO)[N+](=O)[O-] | 8.3 |
| COC(=O)[C@H]1[C@H](N(C)C)C[C@@]1(CCO)[N+](=O)[O-] | 4.6 |
| COC(=O)[C@H]1[C@H](N(C)C)C[C@]1(CCO)[N+](=O)[O-] | 0.0 |